# Proton affinities, computed (isolated molecules, 298.15 K, machine-learned potential, ±0.6 kcal/mol)

## CS(=O)(=O)c1cccc(C=CCCN)c1

ion formed: atom | proton affinity (kcal/mol)
CS(=O)(=O)c1cccc(C=CCC[NH3+])c1: N | 232.3
CS(=O)(=[OH+])c1cccc(C=CCCN)c1: O | 201.2

## CS(=O)(=O)c1cccc(C=CCCl)c1

CS(=O)(=[OH+])c1cccc(C=CCCl)c1: O | 199.1

## CS(=O)(=O)c1cccc(C=CCN)c1

CS(=O)(=O)c1cccc(C=CC[NH3+])c1: N | 217.9
CS(=O)(=[OH+])c1cccc(C=CCN)c1: O | 201.4